**Conformers (calculated, isolated molecules, atoms numbered as in the SMILES, hydrogens last, ±0.1 kcal/mol)**

CO[C@]1([C@H](C)c2ncc(C(=O)O)nn2)[C@H](O)CCN1CC(F)F:

conformer: shape, relative energy (kcal/mol)
1: C1-O2-C3-C4 -126°; O2-C3-C4-C5 166°; C3-C4-C6-N7 59°; C8-C9-C10-O11 -1°; C9-C10-O12-H32 0°; hydrogen bond O12-H···N13 2.04 Å; hydrogen bond O16-H···O2 2.03 Å, 0.00
2: C1-O2-C3-C4 178°; O2-C3-C4-C5 -67°; C3-C4-C6-N7 -104°; C8-C9-C10-O11 -1°; C9-C10-O12-H32 -180°, 0.02
3: C1-O2-C3-C4 -47°; O2-C3-C4-C5 -59°; C3-C4-C6-N7 -101°; C8-C9-C10-O11 0°; C9-C10-O12-H32 0°; hydrogen bond O12-H···N13 2.04 Å, 0.16
4: C1-O2-C3-C4 54°; O2-C3-C4-C5 -175°; C3-C4-C6-N7 -87°; C8-C9-C10-O11 -174°; C9-C10-O12-H32 -180°; hydrogen bond O16-H···O2 1.97 Å, 1.26
5: C1-O2-C3-C4 37°; O2-C3-C4-C5 -84°; C3-C4-C6-N7 -110°; C8-C9-C10-O11 -180°; C9-C10-O12-H32 180°, 2.81

CO[C@]1([C@@H](C)c2ncc(C(=O)O)nn2)[C@H](O)CCN1CC(F)F:

1: C1-O2-C3-C4 52°; O2-C3-C4-C5 57°; C3-C4-C6-N7 -84°; C8-C9-C10-O11 1°; C9-C10-O12-H32 0°; hydrogen bond O12-H···N13 2.04 Å; hydrogen bond O16-H···O2 1.98 Å, 0.00
2: C1-O2-C3-C4 -176°; O2-C3-C4-C5 -174°; C3-C4-C6-N7 -51°; C8-C9-C10-O11 180°; C9-C10-O12-H32 180°; hydrogen bond O16-H···N7 2.00 Å, 0.49
3: C1-O2-C3-C4 -72°; O2-C3-C4-C5 -159°; C3-C4-C6-N7 -66°; C8-C9-C10-O11 -1°; C9-C10-O12-H32 180°; hydrogen bond O16-H···N7 1.95 Å, 0.95
4: C1-O2-C3-C4 52°; O2-C3-C4-C5 173°; C3-C4-C6-N7 132°; C8-C9-C10-O11 -1°; C9-C10-O12-H32 180°; hydrogen bond O16-H···N14 1.96 Å, 2.47
5: C1-O2-C3-C4 54°; O2-C3-C4-C5 -67°; C3-C4-C6-N7 -78°; C8-C9-C10-O11 -1°; C9-C10-O12-H32 -179°; hydrogen bond O16-H···O2 1.98 Å, 3.95

CO[C@]1([C@@H](C)c2ncc(C(=O)O)nn2)[C@@H](O)CCN1CC(F)F:

1: C1-O2-C3-C4 71°; O2-C3-C4-C5 23°; C3-C4-C6-N7 68°; C8-C9-C10-O11 1°; C9-C10-O12-H32 0°; hydrogen bond O12-H···N13 2.04 Å; hydrogen bond O16-H···N7 1.99 Å, 0.00
2: C1-O2-C3-C4 61°; O2-C3-C4-C5 168°; C3-C4-C6-N7 134°; C8-C9-C10-O11 -1°; C9-C10-O12-H32 0°; hydrogen bond O12-H···N13 2.05 Å; hydrogen bond O16-H···N14 1.91 Å, 1.70
3: C1-O2-C3-C4 174°; O2-C3-C4-C5 -173°; C3-C4-C6-N7 135°; C8-C9-C10-O11 1°; C9-C10-O12-H32 -180°; hydrogen bond O16-H···N14 1.86 Å, 2.74
4: C1-O2-C3-C4 -176°; O2-C3-C4-C5 177°; C3-C4-C6-N7 -64°; C8-C9-C10-O11 -177°; C9-C10-O12-H32 -180°; hydrogen bond O16-H···N7 1.98 Å, 3.65
5: C1-O2-C3-C4 48°; O2-C3-C4-C5 163°; C3-C4-C6-N7 -57°; C8-C9-C10-O11 2°; C9-C10-O12-H32 -180°; hydrogen bond O16-H···N7 2.01 Å, 5.14